**Bond dissociation enthalpy by substituent, computed (gas phase, 298.15 K, ±1.8 kJ/mol)**

substituent	molecule	product	bond dissociation enthalpy (kJ/mol)
cyclopropyl	NC(=S)CC1CC1	[NH]C(=S)CC1CC1 + [H]	399
4-aminophenyl	NC(=S)Cc1ccc(N)cc1	[NH]C(=S)Cc1ccc(N)cc1 + [H]	402
chloromethyl	NC(=S)CCCl	[NH]C(=S)CCCl + [H]	404
methoxycarbonyl	COC(=O)CC(N)=S	COC(=O)CC([NH])=S + [H]	408
nitro	NC(=S)C[N+](=O)[O-]	[NH]C(=S)C[N+](=O)[O-] + [H]	409
oxiranyl	NC(=S)CC1CO1	[NH]C(=S)CC1CO1 + [H]	410
trifluoromethoxy	NC(=S)COC(F)(F)F	[NH]C(=S)COC(F)(F)F + [H]	418
fluoro	NC(=S)CF	[NH]C(=S)CF + [H]	421